Computed conformers of C#CCOC(=O)[C@@H](N)S(C)(=O)=O (gas phase, atoms numbered as in the SMILES, hydrogens last, from a machine-learned potential, ±0.004 eV)

conformer: shape, energy above the lowest (eV)
- 1: C2-C3-O4-C5 -177°; C3-O4-C5-O6 -4°; O4-C5-C7-N8 167°; C5-C7-N8-H17 40°; C5-C7-S9-C10 83°, 0.000
- 2: C2-C3-O4-C5 -179°; C3-O4-C5-O6 2°; O4-C5-C7-N8 -19°; C5-C7-N8-H17 171°; C5-C7-S9-C10 70°, 0.009
- 3: C2-C3-O4-C5 78°; C3-O4-C5-O6 4°; O4-C5-C7-N8 -19°; C5-C7-N8-H17 173°; C5-C7-S9-C10 65°, 0.020
- 4: C2-C3-O4-C5 83°; C3-O4-C5-O6 -1°; O4-C5-C7-N8 168°; C5-C7-N8-H17 161°; C5-C7-S9-C10 84°, 0.031
- 5: C2-C3-O4-C5 176°; C3-O4-C5-O6 -3°; O4-C5-C7-N8 135°; C5-C7-N8-H17 47°; C5-C7-S9-C10 -65°, 0.031